**Isomers of C7H10O3S, calculated (isolated molecules, 298.15 K, ±0.009 eV)**

| isomer | enthalpy above the lowest of these (eV) |
| --- | --- |
| CS(=O)(=O)/C=C\[C@H]1C[C@@H]1C=O | 0.130 |
| CS(=O)(=O)/C=C\[C@H]1C[C@H]1C=O | 0.126 |
| CS(=O)(=O)/C=C/[C@H]1C[C@H]1C=O | 0.079 |
| CS(=O)(=O)/C=C/[C@H]1C[C@@H]1C=O | 0.000 |